**Bond dissociation enthalpy by substituent (calculated, gas phase, 298.15 K, machine-learned potential, ±0.6 kcal/mol)**

{"substituent": "tert-butyl", "molecule": "CC(C)c1cccc(C(=O)NCC(C)(C)C)c1", "product": "CC(C)c1c[c]ccc1 + CC(C)(C)CN[C]=O", "bond_dissociation_enthalpy_kcal_per_mol": 101.1}
{"substituent": "methylsulfonyl", "molecule": "CC(C)c1cccc(C(=O)NCS(C)(=O)=O)c1", "product": "CC(C)c1c[c]ccc1 + CS(=O)(=O)CN[C]=O", "bond_dissociation_enthalpy_kcal_per_mol": 103.6}
{"substituent": "dimethylamino", "molecule": "CC(C)c1cccc(C(=O)NCN(C)C)c1", "product": "CC(C)c1c[c]ccc1 + CN(C)CN[C]=O", "bond_dissociation_enthalpy_kcal_per_mol": 100.6}
{"substituent": "bromo", "molecule": "CC(C)c1cccc(C(=O)NCBr)c1", "product": "CC(C)c1c[c]ccc1 + O=[C]NCBr", "bond_dissociation_enthalpy_kcal_per_mol": 103.0}
{"substituent": "carbamoyl", "molecule": "CC(C)c1cccc(C(=O)NCC(N)=O)c1", "product": "CC(C)c1c[c]ccc1 + NC(=O)CN[C]=O", "bond_dissociation_enthalpy_kcal_per_mol": 102.7}
{"substituent": "fluoro", "molecule": "CC(C)c1cccc(C(=O)NCF)c1", "product": "CC(C)c1c[c]ccc1 + O=[C]NCF", "bond_dissociation_enthalpy_kcal_per_mol": 101.7}
{"substituent": "cyclopropyl", "molecule": "CC(C)c1cccc(C(=O)NCC2CC2)c1", "product": "CC(C)c1c[c]ccc1 + O=[C]NCC1CC1", "bond_dissociation_enthalpy_kcal_per_mol": 100.9}
{"substituent": "amino", "molecule": "CC(C)c1cccc(C(=O)NCN)c1", "product": "CC(C)c1c[c]ccc1 + NCN[C]=O", "bond_dissociation_enthalpy_kcal_per_mol": 101.3}

{"substituent": "bromo", "molecule": "CC(C)(C)c1cccc(C(=O)NCBr)c1", "product": "CC(C)(C)c1cccc(C(=O)[N]CBr)c1 + [H]", "bond_dissociation_enthalpy_kcal_per_mol": 107.1}
{"substituent": "cyano", "molecule": "CC(C)(C)c1cccc(C(=O)NCC#N)c1", "product": "CC(C)(C)c1cccc(C(=O)[N]CC#N)c1 + [H]", "bond_dissociation_enthalpy_kcal_per_mol": 106.8}
{"substituent": "acetoxy", "molecule": "CC(=O)OCNC(=O)c1cccc(C(C)(C)C)c1", "product": "CC(=O)OC[N]C(=O)c1cccc(C(C)(C)C)c1 + [H]", "bond_dissociation_enthalpy_kcal_per_mol": 109.0}
{"substituent": "acetamido", "molecule": "CC(=O)NCNC(=O)c1cccc(C(C)(C)C)c1", "product": "CC(=O)NC[N]C(=O)c1cccc(C(C)(C)C)c1 + [H]", "bond_dissociation_enthalpy_kcal_per_mol": 109.2}
{"substituent": "ethyl", "molecule": "CCCNC(=O)c1cccc(C(C)(C)C)c1", "product": "CCC[N]C(=O)c1cccc(C(C)(C)C)c1 + [H]", "bond_dissociation_enthalpy_kcal_per_mol": 105.7}
{"substituent": "mercapto", "molecule": "CC(C)(C)c1cccc(C(=O)NCS)c1", "product": "CC(C)(C)c1cccc(C(=O)[N]CS)c1 + [H]", "bond_dissociation_enthalpy_kcal_per_mol": 105.8}
{"substituent": "methyl", "molecule": "CCNC(=O)c1cccc(C(C)(C)C)c1", "product": "CC[N]C(=O)c1cccc(C(C)(C)C)c1 + [H]", "bond_dissociation_enthalpy_kcal_per_mol": 106.1}
{"substituent": "methylthio", "molecule": "CSCNC(=O)c1cccc(C(C)(C)C)c1", "product": "CSC[N]C(=O)c1cccc(C(C)(C)C)c1 + [H]", "bond_dissociation_enthalpy_kcal_per_mol": 105.5}

{"substituent": "acetoxy", "molecule": "CC(=O)OC(O)C(=O)Cc1ccc(F)cc1", "product": "CC(=O)O[CH]C(=O)Cc1ccc(F)cc1 + [OH]", "bond_dissociation_enthalpy_kcal_per_mol": 91.5}
{"substituent": "2-oxopropyl", "molecule": "CC(=O)CC(O)C(=O)Cc1ccc(F)cc1", "product": "CC(=O)C[CH]C(=O)Cc1ccc(F)cc1 + [OH]", "bond_dissociation_enthalpy_kcal_per_mol": 90.3}
{"substituent": "ethynyl", "molecule": "C#CC(O)C(=O)Cc1ccc(F)cc1", "product": "C#C[CH]C(=O)Cc1ccc(F)cc1 + [OH]", "bond_dissociation_enthalpy_kcal_per_mol": 78.2}
{"substituent": "carboxy", "molecule": "O=C(O)C(O)C(=O)Cc1ccc(F)cc1", "product": "O=C(O)[CH]C(=O)Cc1ccc(F)cc1 + [OH]", "bond_dissociation_enthalpy_kcal_per_mol": 89.6}
{"substituent": "H", "molecule": "O=C(CO)Cc1ccc(F)cc1", "product": "[CH2]C(=O)Cc1ccc(F)cc1 + [OH]", "bond_dissociation_enthalpy_kcal_per_mol": 90.1}
{"substituent": "cyclopropyl", "molecule": "O=C(Cc1ccc(F)cc1)C(O)C1CC1", "product": "O=C([CH]C1CC1)Cc1ccc(F)cc1 + [OH]", "bond_dissociation_enthalpy_kcal_per_mol": 85.4}